Computed proton affinities of CC(C)(C)CC(=O)CCl (gas phase, 298.15 K, ±2 kJ/mol)

ion formed	atom	proton affinity (kJ/mol)
CC(C)(C)CC(=[OH+])CCl	O	833